## Computed conformers of C=CO[C@H](/C=C\CN)[C@H]1CO1 (isolated molecules, atoms numbered as in the SMILES, hydrogens last, from a machine-learned potential, ±0.1 kcal/mol)

conformer	shape	relative energy (kcal/mol)
1	C1-C2-O3-C4 -1°; C2-O3-C4-C5 -79°; O3-C4-C5-C6 134°; C5-C6-C7-N8 -132°; C6-C7-N8-H20 64°	0.00
2	C1-C2-O3-C4 2°; C2-O3-C4-C5 -76°; O3-C4-C5-C6 151°; C5-C6-C7-N8 107°; C6-C7-N8-H20 -49°	0.46
3	C1-C2-O3-C4 176°; C2-O3-C4-C5 -74°; O3-C4-C5-C6 150°; C5-C6-C7-N8 7°; C6-C7-N8-H20 -178°; hydrogen bond N8-H···O11 2.15 Å	0.59
4	C1-C2-O3-C4 -162°; C2-O3-C4-C5 -159°; O3-C4-C5-C6 152°; C5-C6-C7-N8 105°; C6-C7-N8-H20 58°; hydrogen bond N8-H···O11 2.29 Å	0.84
5	C1-C2-O3-C4 5°; C2-O3-C4-C5 -72°; O3-C4-C5-C6 -37°; C5-C6-C7-N8 113°; C6-C7-N8-H20 -67°	1.46